Conformers of CC(=O)N[C@@H]1CCCOC[C@H]1O (calculated, isolated molecules, atoms numbered as in the SMILES, hydrogens last, ±0.1 kcal/mol)

conformer  shape                                                                                       relative energy (kcal/mol)
1          C1-C2-N4-C5 175°; C2-N4-C5-C6 -153°; C10-C11-O12-H27 144°; hydrogen bond O12-H···O3 1.84 Å  0.00
2          C1-C2-N4-C5 171°; C2-N4-C5-C6 -81°; C10-C11-O12-H27 164°                                    2.12
3          C1-C2-N4-C5 -180°; C2-N4-C5-C6 -154°; C10-C11-O12-H27 84°; hydrogen bond O12-H···O3 1.96 Å  2.63
4          C1-C2-N4-C5 -169°; C2-N4-C5-C6 -76°; C10-C11-O12-H27 -61°                                   2.87
5          C1-C2-N4-C5 175°; C2-N4-C5-C6 -149°; C10-C11-O12-H27 106°; hydrogen bond O12-H···O3 1.90 Å  3.28